Vibrations (calculated, gas phase, harmonic):

O/N=C\[C@@]1(C(F)(F)F)OCCCS1, C6H8F3NO2S:

Vibrational wavenumbers, cm⁻¹: 61, 81, 104, 148, 167, 185, 241, 263, 290, 301, 351, 382, 390, 417, 444, 511, 544, 550, 572, 600, 693, 738, 834, 860, 868, 889, 921, 945, 950, 1019, 1050, 1081, 1109, 1177, 1217, 1224, 1239, 1245, 1308, 1322, 1339, 1347, 1388, 1396, 1415, 1472, 1478, 1514, 1688, 3041, 3043, 3045, 3102, 3117, 3132, 3196, 3828
Zero-point energy: 94.1 kcal/mol
Entropy at 298.15 K (vibrations below 60 cm^-1 counted as 60): 453.7 J/(mol K)
Rotational constants (GHz): 0.918, 0.733, 0.552

O/N=C/[C@@]1(C(F)(F)F)c2cc(C(F)(F)F)ccc2[C@@H](F)[C@H]1NO, C12H9F7N2O2:

Vibrational wavenumbers, cm⁻¹: 2, 41, 58, 64, 71, 88, 95, 121, 149, 162, 164, 184, 216, 218, 269, 270, 294, 315, 338, 350, 357, 367, 386, 402, 413, 426, 447, 494, 518, 534, 550, 558, 593, 623, 646, 656, 694, 723, 746, 760, 789, 835, 844, 856, 895, 919, 941, 955, 977, 987, 1017, 1024, 1068, 1089, 1108, 1133, 1154, 1157, 1179, 1190, 1206, 1218, 1232, 1259, 1286, 1295, 1298, 1318, 1326, 1354, 1365, 1374, 1386, 1405, 1442, 1466, 1519, 1540, 1640, 1671, 1700, 3071, 3091, 3149, 3200, 3215, 3227, 3513, 3782, 3834
Zero-point energy: 134.2 kcal/mol
Entropy at 298.15 K (vibrations below 60 cm^-1 counted as 60): 616.9 J/(mol K)
Rotational constants (GHz): 0.350, 0.193, 0.178

O/N=C/[C@@]1(C(F)(F)F)c2cc(C(F)(F)F)ccc2[C@H](F)[C@@H]1NO, C12H9F7N2O2:

Vibrational wavenumbers, cm⁻¹: 4, 41, 50, 54, 72, 85, 97, 134, 144, 155, 165, 180, 184, 221, 244, 266, 291, 310, 332, 344, 348, 361, 384, 400, 420, 430, 436, 490, 509, 527, 544, 555, 587, 596, 648, 657, 680, 724, 757, 769, 788, 826, 851, 887, 908, 928, 934, 949, 966, 986, 1022, 1031, 1073, 1087, 1114, 1128, 1164, 1180, 1186, 1209, 1212, 1228, 1239, 1259, 1281, 1287, 1295, 1310, 1336, 1358, 1362, 1373, 1382, 1403, 1440, 1467, 1495, 1541, 1638, 1672, 1698, 3071, 3104, 3155, 3196, 3212, 3232, 3513, 3830, 3837
Zero-point energy: 134.1 kcal/mol
Entropy at 298.15 K (vibrations below 60 cm^-1 counted as 60): 620.4 J/(mol K)
Rotational constants (GHz): 0.410, 0.180, 0.159

O/N=C\C1(Cc2ccoc2)CCCC1, C11H15NO2:

Vibrational wavenumbers, cm⁻¹: 28, 40, 64, 92, 119, 176, 219, 224, 281, 308, 354, 382, 412, 426, 536, 551, 614, 617, 649, 697, 734, 746, 784, 813, 858, 867, 876, 887, 889, 900, 913, 930, 933, 972, 995, 1032, 1038, 1054, 1066, 1096, 1104, 1130, 1190, 1209, 1223, 1258, 1263, 1277, 1280, 1301, 1324, 1342, 1348, 1353, 1356, 1362, 1380, 1422, 1488, 1492, 1498, 1498, 1518, 1542, 1641, 1699, 3030, 3036, 3040, 3042, 3067, 3095, 3099, 3104, 3109, 3119, 3154, 3255, 3273, 3288, 3844
Zero-point energy: 154.7 kcal/mol
Entropy at 298.15 K (vibrations below 60 cm^-1 counted as 60): 471.1 J/(mol K)
Rotational constants (GHz): 1.076, 0.504, 0.399

O/N=C/[C@@]1(Cl)[C@@H](Br)[C@@H](Cc2ccncc2)S[C@H]2Nc3cnoc3[C@@H]21, C15H14BrClN4O2S:

Vibrational wavenumbers, cm⁻¹: 22, 35, 40, 53, 74, 76, 93, 110, 131, 142, 146, 169, 192, 194, 218, 245, 257, 294, 300, 352, 359, 376, 384, 385, 415, 429, 442, 500, 520, 534, 570, 579, 623, 629, 666, 678, 684, 732, 737, 752, 777, 804, 820, 854, 858, 873, 886, 889, 907, 938, 952, 956, 981, 991, 1005, 1008, 1009, 1028, 1033, 1068, 1092, 1099, 1108, 1134, 1163, 1177, 1194, 1198, 1205, 1226, 1237, 1246, 1258, 1273, 1286, 1292, 1330, 1339, 1344, 1356, 1367, 1381, 1389, 1417, 1429, 1445, 1446, 1493, 1512, 1532, 1611, 1645, 1647, 1700, 3030, 3046, 3054, 3064, 3095, 3109, 3134, 3170, 3173, 3186, 3195, 3258, 3474, 3832
Zero-point energy: 176.1 kcal/mol
Entropy at 298.15 K (vibrations below 60 cm^-1 counted as 60): 639.7 J/(mol K)
Rotational constants (GHz): 0.308, 0.123, 0.116

O/N=C/[C@@]1(Cl)[C@@H](Br)[C@H](Cc2ccncc2)S[C@@H]2Nc3cnoc3[C@@H]21, C15H14BrClN4O2S:

Vibrational wavenumbers, cm⁻¹: 19, 25, 43, 61, 64, 77, 93, 97, 139, 156, 164, 178, 181, 198, 221, 235, 273, 284, 302, 347, 353, 384, 388, 405, 417, 422, 439, 499, 512, 548, 585, 618, 632, 641, 667, 678, 690, 701, 745, 759, 765, 806, 812, 838, 843, 860, 876, 880, 893, 923, 944, 962, 975, 983, 992, 1000, 1006, 1011, 1025, 1042, 1084, 1095, 1115, 1121, 1153, 1179, 1188, 1203, 1213, 1222, 1228, 1241, 1247, 1280, 1282, 1290, 1298, 1304, 1352, 1354, 1369, 1373, 1382, 1397, 1439, 1442, 1447, 1488, 1532, 1532, 1609, 1648, 1675, 1693, 3031, 3054, 3063, 3111, 3113, 3153, 3159, 3170, 3174, 3190, 3194, 3258, 3539, 3836
Zero-point energy: 176.1 kcal/mol
Entropy at 298.15 K (vibrations below 60 cm^-1 counted as 60): 638.7 J/(mol K)
Rotational constants (GHz): 0.212, 0.175, 0.135